Bond dissociation enthalpies, computed (isolated molecules, 298.15 K, ±0.5 kcal/mol)

CC(=O)Nc1nc(CN)co1:

bond	radicals formed	bond dissociation enthalpy (kcal/mol)
C-C	methyl radical ([CH3]) + NCc1coc(N[C]=O)n1	90.3
C-N	acetyl radical (C[C]=O) + [NH]c1nc(CN)co1	77.9
C-N	CC([NH])=O + NCc1co[c]n1	117.9
C-C	CC(=O)Nc1n[c]co1 + [CH2]N	104.2
C-N	[CH2]c1coc(NC(C)=O)n1 + amino radical ([NH2])	73.9
C-H	[CH2]C(=O)Nc1nc(CN)co1 + hydrogen atom ([H])	98.0
N-H	CC(=O)[N]c1nc(CN)co1 + hydrogen atom ([H])	93.5
C-H	CC(=O)Nc1nc([CH]N)co1 + hydrogen atom ([H])	83.9
N-H	CC(=O)Nc1nc(C[NH])co1 + hydrogen atom ([H])	100.9
C-H	CC(=O)Nc1nc(CN)[c]o1 + hydrogen atom ([H])	122.4

CC(=O)Nc1nc(Cl)co1:

bond	radicals formed	bond dissociation enthalpy (kcal/mol)
C-C	methyl radical ([CH3]) + O=[C]Nc1nc(Cl)co1	90.7
C-N	acetyl radical (C[C]=O) + [NH]c1nc(Cl)co1	77.2
C-N	CC([NH])=O + Clc1co[c]n1	118.7
C-Cl	CC(=O)Nc1n[c]co1 + chlorine atom ([Cl])	100.4
C-H	[CH2]C(=O)Nc1nc(Cl)co1 + hydrogen atom ([H])	98.0
N-H	CC(=O)[N]c1nc(Cl)co1 + hydrogen atom ([H])	94.6
C-H	CC(=O)Nc1nc(Cl)[c]o1 + hydrogen atom ([H])	124.0

CC(=O)Nc1nc(F)co1:

bond	radicals formed	bond dissociation enthalpy (kcal/mol)
C-C	methyl radical ([CH3]) + O=[C]Nc1nc(F)co1	90.7
C-N	acetyl radical (C[C]=O) + [NH]c1nc(F)co1	75.9
C-N	CC([NH])=O + Fc1co[c]n1	118.8
C-F	CC(=O)Nc1n[c]co1 + fluorine atom ([F])	129.6
C-H	[CH2]C(=O)Nc1nc(F)co1 + hydrogen atom ([H])	98.0
N-H	CC(=O)[N]c1nc(F)co1 + hydrogen atom ([H])	93.3
C-H	CC(=O)Nc1nc(F)[c]o1 + hydrogen atom ([H])	124.6

CC(=O)Nc1nc(O)co1:

bond	radicals formed	bond dissociation enthalpy (kcal/mol)
C-C	methyl radical ([CH3]) + O=[C]Nc1nc(O)co1	90.4
C-N	acetyl radical (C[C]=O) + [NH]c1nc(O)co1	73.4
C-N	CC([NH])=O + Oc1co[c]n1	118.2
C-O	CC(=O)Nc1n[c]co1 + hydroxyl radical ([OH])	118.0
C-H	[CH2]C(=O)Nc1nc(O)co1 + hydrogen atom ([H])	98.1
N-H	CC(=O)[N]c1nc(O)co1 + hydrogen atom ([H])	89.1
O-H	CC(=O)Nc1nc([O])co1 + hydrogen atom ([H])	79.1
C-H	CC(=O)Nc1nc(O)[c]o1 + hydrogen atom ([H])	117.8

CC(=O)Nc1nc(OC(C)=O)co1:

bond	radicals formed	bond dissociation enthalpy (kcal/mol)
C-C	methyl radical ([CH3]) + CC(=O)Oc1coc(N[C]=O)n1	90.6
C-N	acetyl radical (C[C]=O) + CC(=O)Oc1coc([NH])n1	76.8
C-N	CC([NH])=O + CC(=O)Oc1co[c]n1	118.7
C-O	CC(=O)Nc1n[c]co1 + CC([O])=O	106.8
C-O	CC(=O)Nc1nc([O])co1 + acetyl radical (C[C]=O)	68.0
C-C	CC(=O)Nc1nc(O[C]=O)co1 + methyl radical ([CH3])	96.5
C-H	[CH2]C(=O)Nc1nc(OC(C)=O)co1 + hydrogen atom ([H])	97.9
N-H	CC(=O)[N]c1nc(OC(C)=O)co1 + hydrogen atom ([H])	93.8
C-H	[CH2]C(=O)Oc1coc(NC(C)=O)n1 + hydrogen atom ([H])	98.1
C-H	CC(=O)Nc1nc(OC(C)=O)[c]o1 + hydrogen atom ([H])	123.8

CC(=O)Nc1nc([N+](=O)[O-])co1:

bond	radicals formed	bond dissociation enthalpy (kcal/mol)
C-C	methyl radical ([CH3]) + O=[C]Nc1nc([N+](=O)[O-])co1	91.3
C-N	acetyl radical (C[C]=O) + [NH]c1nc([N+](=O)[O-])co1	80.1
C-N	CC([NH])=O + O=[N+]([O-])c1co[c]n1	119.8
C-H	[CH2]C(=O)Nc1nc([N+](=O)[O-])co1 + hydrogen atom ([H])	98.0
N-H	CC(=O)[N]c1nc([N+](=O)[O-])co1 + hydrogen atom ([H])	98.0
C-H	CC(=O)Nc1nc([N+](=O)[O-])[c]o1 + hydrogen atom ([H])	124.7
C-N	CC(=O)Nc1n[c]co1 + O=[N+][O-]	74.2

CC(=O)Nc1ncco1:

bond	radicals formed	bond dissociation enthalpy (kcal/mol)
C-C	methyl radical ([CH3]) + O=[C]Nc1ncco1	90.3
C-N	acetyl radical (C[C]=O) + [NH]c1ncco1	78.0
C-N	CC([NH])=O + [c]1ncco1	118.1
C-H	[CH2]C(=O)Nc1ncco1 + hydrogen atom ([H])	98.0
N-H	CC(=O)[N]c1ncco1 + hydrogen atom ([H])	94.0
C-H	CC(=O)Nc1n[c]co1 + hydrogen atom ([H])	119.3
C-H	CC(=O)Nc1nc[c]o1 + hydrogen atom ([H])	122.4

CC(=O)Oc1coc(C#N)n1:

bond	radicals formed	bond dissociation enthalpy (kcal/mol)
C-C	methyl radical ([CH3]) + N#Cc1nc(O[C]=O)co1	98.3
C-O	acetyl radical (C[C]=O) + N#Cc1nc([O])co1	75.0
C-O	CC([O])=O + N#Cc1n[c]co1	106.8
C-C	CC(=O)Oc1co[c]n1 + [C]#N	133.5
C-H	[CH2]C(=O)Oc1coc(C#N)n1 + hydrogen atom ([H])	98.3
C-H	CC(=O)Oc1[c]oc(C#N)n1 + hydrogen atom ([H])	123.2